Calculated reaction energies (gas phase, 298.15 K, ±0.02 to 0.05 eV)

reaction: type; reaction enthalpy (eV)
CC(=O)Oc1oc(C(C)(C)C)cc1C(C)(C)C + methane, C -> CC(=O)Oc1oc(C(C)(C)C)cc1C + isobutane, CC(C)C: exchange of groups with methane; 0.185
NC(C(=O)O)c1cccs1 + nitric acid, O[N+](=O)[O-] -> NC(C(=O)O)c1cc([N+](=O)[O-])cs1 + water, O: nitration of the aromatic ring with nitric acid; -1.237
CC(C=O)C=O + chlorine, ClCl -> O=CC(C=O)CCl + hydrogen chloride, Cl: chlorination of a saturated carbon; -1.138
C#CCC(C)O + chlorine, ClCl -> C#CCC(O)CCl + hydrogen chloride, Cl: chlorination of a saturated carbon; -1.219
OCc1cc(Cl)cc(-c2ccccc2)n1 + chlorine, ClCl -> OCc1cc(Cl)cc(-c2cccc(Cl)c2)n1 + hydrogen chloride, Cl: chlorination of the aromatic ring; -1.262
CN=C(CC(C)=O)OC + methylamine, CN -> CN=C(C)CC(=NC)OC + water, O: imine formation with methylamine; -0.042
c1cc2c(nn1)SCC2 + nitric acid, O[N+](=O)[O-] -> O=[N+]([O-])c1cc2c(nn1)SCC2 + water, O: nitration of the aromatic ring with nitric acid; -1.137
C=CC(SC=CN(C)C)c1ccccc1 + bromine, BrBr -> C=CC(SC(Br)C(Br)N(C)C)c1ccccc1: addition of bromine to the C=C bond; -1.137
CC(=O)C1CCCC(N)C1 + hydroxylamine, NO -> CC(=NO)C1CCCC(N)C1 + water, O: oxime formation; -0.444
CC(C)c1cccc2cc(C(=O)O)[nH]c12 -> CC(C)c1cccc2cc[nH]c12 + carbon dioxide, O=C=O: loss of carbon dioxide; -0.029
CC(=O)Nc1cc(Br)c2c(c1)OC(B(O)O)C2 + nitric acid, O[N+](=O)[O-] -> CC(=O)Nc1cc2c(c(Br)c1[N+](=O)[O-])CC(B(O)O)O2 + water, O: nitration of the aromatic ring with nitric acid; -0.935
O=[N+]([O-])c1ncccc1Cc1ccccc1 + chlorine, ClCl -> O=[N+]([O-])c1ncccc1C(Cl)c1ccccc1 + hydrogen chloride, Cl: chlorination of a saturated carbon; -1.173